Reaction enthalpies from bond strengths, calculated (gas phase, 298.15 K, bond dissociation enthalpies in kcal/mol, ±0.5 kcal/mol):

C=Cc1coc(F)n1 + hydrogen bromide (Br) -> C=CBr + Fc1ncco1; broken C-C in C=Cc1coc(F)n1 125.3, Br-H in hydrogen bromide (Br) 87.2; formed C-Br in C=CBr 79.8, C-H in Fc1ncco1 119.7; ΔH 212.5 - 199.5 = 13.0 kcal/mol